**Boat cut from magnesium oxide, Mg12O12, heated, 1.5 ps at each temperature, calculated**

| temperature (K) | bonds left from before heating | pieces | outcome |
| --- | --- | --- | --- |
| 300 | 100% | 1 | bends but holds |
| 700 | 100% | 1 | bends but holds |
| 1100 | 100% | 1 | bends but holds |
| 1600 | 94% | 1 | folds up |
| 2200 | 89% | 1 | bends but holds |

**Mushroom cut from germanium, Ge16H22, heated, 1.5 ps at each temperature**

temperature (K)  bonds left from before heating  pieces  outcome
300              100%                            1       holds its shape
700              100%                            1       holds its shape
1100             100%                            1       holds its shape
1600             100%                            1       holds its shape
2200             100%                            1       holds its shape

**Skateboard cut from diamond, C35H38, heated, 1.5 ps at each temperature**

| temperature (K) | bonds left from before heating | pieces | outcome |
| --- | --- | --- | --- |
| 300 | 100% | 1 | holds its shape |
| 700 | 100% | 1 | holds its shape |
| 1100 | 100% | 1 | holds its shape |
| 1600 | 100% | 1 | holds its shape |
| 2200 | 98% | 1 | bends but holds |

**Spider cut from silver chloride, Ag25Cl25**

Root-mean-square spreads of the atoms along three axes (Å): as cut 4.7 × 4.3 × 2.4, relaxed 3.2 × 3.0 × 2.1

Energy released: 35.8 eV, ±2%

As cut (Å):
Cl (-8.11, -2.69, -2.71); Cl (-8.08, 2.67, -2.69); Ag (-5.40, -2.69, -2.73); Cl (-5.39, -2.73, -0.01); Ag (-5.41, -2.71, 2.68); Ag (-5.40, 2.73, -2.71); Cl (-5.40, 2.70, 0.02); Cl (-2.65, -8.07, -2.70); Ag (-2.68, -8.11, 0.01); Cl (-2.70, -5.39, 0.01); Ag (-2.67, -5.43, 2.70); Ag (-2.70, -2.68, 0.00); Cl (-2.75, -2.70, 2.73); Cl (-2.69, -0.02, 0.02); Ag (-2.68, 2.72, 0.00); Cl (-2.69, 5.38, 0.00); Ag (-2.68, 5.41, 2.73); Cl (-0.02, -5.40, 2.69); Cl (0.03, -2.68, -0.02); Ag (0.01, -2.70, 2.69); Cl (-0.00, 0.00, -2.68); Ag (0.00, -0.01, 0.00); Cl (0.01, -0.01, 2.69); Cl (-0.05, 2.70, 0.02); Ag (2.70, -8.11, -5.40); Cl (2.73, -8.10, -2.72); Ag (2.70, -8.10, -0.01); Cl (2.69, -5.42, -0.00); Ag (2.70, -5.41, 2.69); Ag (2.67, -2.68, 0.01); Ag (2.71, -0.01, -2.72); Cl (2.67, 0.04, 0.01); Ag (2.69, -0.01, 2.71); Ag (2.69, 2.70, 0.04); Ag (2.69, 5.37, -2.72); Cl (2.70, 5.39, 0.01); Ag (2.72, 8.10, -5.42); Cl (2.71, 8.11, -2.72); Cl (5.41, -8.09, -5.40); Cl (5.35, -2.70, -0.01); Ag (5.38, -2.68, 2.69); Cl (5.42, 2.70, -0.02); Ag (5.41, 2.67, 2.68); Cl (5.39, 8.11, -5.40); Ag (8.10, -2.75, -5.36); Cl (8.11, -2.72, -2.69); Ag (8.12, -2.71, 0.02); Ag (8.12, 2.67, -5.42); Cl (8.13, 2.72, -2.70); Ag (8.12, 2.68, 0.01)

Relaxed (Å):
Cl (-2.06, -5.17, -2.40); Cl (-1.81, 4.22, -3.74); Ag (-3.18, -3.46, -0.96); Cl (-4.13, -1.23, -0.51); Ag (-3.17, -0.95, 1.75); Ag (-2.50, 4.16, -1.40); Cl (-3.42, 3.77, 0.81); Cl (1.35, -6.40, 0.03); Ag (-0.94, -5.56, 0.03); Cl (-3.06, -5.00, 1.18); Ag (-1.30, -3.85, 2.55); Ag (-0.83, -3.19, -3.00); Cl (-2.78, -2.15, 3.94); Cl (-1.95, 1.23, 2.63); Ag (-1.16, 3.15, 1.34); Cl (-0.28, 5.01, 0.12); Ag (0.41, 4.72, -3.06); Cl (1.06, -4.21, 3.25); Cl (-0.56, -2.10, 0.34); Ag (-0.68, -1.05, 4.10); Cl (-0.89, -0.90, -4.00); Ag (-1.98, -0.79, -1.71); Cl (1.53, -0.18, 4.20); Cl (-0.94, 1.51, -1.09); Ag (4.06, -3.31, -4.21); Cl (4.64, -5.50, -3.24); Ag (2.70, -5.60, -1.80); Cl (1.78, -3.11, -2.50); Ag (2.48, -4.34, 1.10); Ag (2.03, -1.81, -0.31); Ag (1.70, -0.47, -4.02); Cl (2.50, 0.50, -1.57); Ag (1.92, -1.96, 2.52); Ag (0.08, 0.09, 1.38); Ag (1.45, 3.00, -0.91); Cl (1.33, 2.38, 1.66); Ag (-0.26, 1.91, -3.47); Cl (2.67, 4.76, -2.32); Cl (3.46, -1.43, -5.67); Cl (5.04, -4.49, 1.14); Ag (4.43, -2.08, 1.16); Cl (5.41, 0.20, 1.34); Ag (2.91, 0.41, 1.34); Cl (1.56, 1.99, -5.13); Ag (4.76, 0.08, -4.34); Cl (5.82, -1.84, -2.46); Ag (5.04, -3.84, -1.24); Ag (3.43, 2.64, -3.61); Cl (5.79, 1.93, -3.15); Ag (5.28, 0.35, -1.18)